**Electron affinities of radicals, calculated (gas phase, 298.15 K, ±2 kJ/mol)**

radical: anion | electron affinity (kJ/mol)
CCN1CC(SC)[CH]C1=O: CCN1CC(SC)[CH-]C1=O | 185